Computed conformers of O=C(O[C@H]1CCC[C@H]2CCCCCC[C@@H]21)[C@@H]1CN1 (gas phase, atoms numbered as in the SMILES, hydrogens last, ±0.1 kcal/mol):

conformer	shape	relative energy (kcal/mol)
1	O1-C2-O3-C4 0°; C2-O3-C4-C5 85°; O1-C2-C16-C17 45°; O3 on C4 equatorial; C9 on C8 equatorial; C14 on C15 equatorial	0.00
2	O1-C2-O3-C4 3°; C2-O3-C4-C5 83°; O1-C2-C16-C17 -134°; O3 on C4 equatorial; C9 on C8 equatorial; C14 on C15 equatorial	0.08
3	O1-C2-O3-C4 2°; C2-O3-C4-C5 -66°; O1-C2-C16-C17 44°; O3 on C4 equatorial; C9 on C8 equatorial; C14 on C15 equatorial	0.50
4	O1-C2-O3-C4 0°; C2-O3-C4-C5 86°; O1-C2-C16-C17 46°; O3 on C4 equatorial; C9 on C8 equatorial; C14 on C15 equatorial	1.02
5	O1-C2-O3-C4 -3°; C2-O3-C4-C5 88°; O1-C2-C16-C17 -150°; O3 on C4 equatorial; C9 on C8 equatorial; C14 on C15 equatorial	2.00